Calculated enthalpies of isomers (isolated molecules, 298.15 K, from a machine-learned potential, ±1.1 kJ/mol)

C12H20N4OS2

isomer                                  relative enthalpy (kJ/mol)
CSc1scc2c1[C@@H](CN)C[C@H]2NCNC/C=N\O   15
CSc1scc2c1[C@@H](CN)C[C@@H]2NCNC/C=N/O  13
CSc1scc2c1[C@@H](CN)C[C@@H]2NCNC/C=N\O  13
CSc1scc2c1[C@@H](CN)C[C@H]2NCNC/C=N/O   0

C10H8O3

isomer                     relative enthalpy (kJ/mol)
C=C/C=C(\C(=O)C=O)c1ccco1  5
C=C/C=C(/C(=O)C=O)c1ccco1  0